Calculated heats of reaction (gas phase, 298.15 K, machine-learned potential, ±0.02 eV):

reaction	type	heat of reaction (eV)	ΔG (eV)
OB(O)C1C=CC1 + hydrogen bromide, Br -> OB(O)C1CC(Br)C1	addition of hydrogen bromide to the C=C bond	-0.899	-0.436
OB(O)C1C=CC1 + chlorine, ClCl -> OB(O)C1C=CC1Cl + hydrogen chloride, Cl	chlorination of a saturated carbon	-1.360	-1.326
OB(O)C1C=CC1 + hydrogen chloride, Cl -> OB(O)C1CC(Cl)C1	addition of hydrogen chloride to the C=C bond	-0.831	-0.362
OB(O)C1C=CC1 + hydrogen bromide, Br -> OB(O)C1CCC1Br	addition of hydrogen bromide to the C=C bond	-0.969	-0.479
OB(O)C1C=CC1 + hydrogen, [H][H] -> dihydroxyborylcyclobutane, OB(O)C1CCC1	hydrogenation of the C=C bond	-1.323	-0.943
OB(O)C1C=CC1 + hydrogen chloride, Cl -> OB(O)C1CCC1Cl	addition of hydrogen chloride to the C=C bond	-0.902	-0.413
OB(O)C1C=CC1 + chlorine, ClCl -> OB(O)C1(Cl)C=CC1 + hydrogen chloride, Cl	chlorination of a saturated carbon	-1.403	-1.369
OB(O)C1C=CC1 + water, O -> OB(O)C1CCC1O	addition of water to the C=C bond	-0.760	-0.251